## Conformers of C=CC[C@@H]1N[C@@H]1P(C)C (calculated, isolated molecules, atoms numbered as in the SMILES, hydrogens last, ±0.004 eV)

{"conformer": "1", "shape": "C1-C2-C3-C4 -121°; C2-C3-C4-N5 162°; N5-C6-P7-C8 -172°", "delta_e_ev": 0.000}
{"conformer": "2", "shape": "C1-C2-C3-C4 -116°; C2-C3-C4-N5 156°; N5-C6-P7-C8 83°", "delta_e_ev": 0.002}
{"conformer": "3", "shape": "C1-C2-C3-C4 115°; C2-C3-C4-N5 153°; N5-C6-P7-C8 179°", "delta_e_ev": 0.009}
{"conformer": "4", "shape": "C1-C2-C3-C4 -118°; C2-C3-C4-N5 -78°; N5-C6-P7-C8 84°", "delta_e_ev": 0.013}
{"conformer": "5", "shape": "C1-C2-C3-C4 7°; C2-C3-C4-N5 -75°; N5-C6-P7-C8 93°", "delta_e_ev": 0.014}